**Computed reaction enthalpies from bond strengths (isolated molecules, 298.15 K, bond dissociation enthalpies in kJ/mol, machine-learned potential, ±2 kJ/mol)**

CC(=O)OCC(C)(C)C(F)(F)F + [H][H] → CC=O + CC(C)(CO)C(F)(F)F: ΔH 36.6 kJ/mol
  broken: C-O in CC(=O)OCC(C)(C)C(F)(F)F 413.3, H-H in [H][H] 435.4
  formed: C-H in CC=O 372.9, O-H in CC(C)(CO)C(F)(F)F 439.2

CC(=O)OCC(C)(C)C1CC1 + Br → CC(=O)OCBr + CC(C)C1CC1: ΔH 43.8 kJ/mol
  broken: C-C in CC(=O)OCC(C)(C)C1CC1 357.4, Br-H in Br 364.7
  formed: C-Br in CC(=O)OCBr 276.8, C-H in CC(C)C1CC1 401.5

CC(=O)OCC(C)(C)CN + O → CC(=O)OCC(C)(C)O + CN: ΔH 44.6 kJ/mol
  broken: C-C in CC(=O)OCC(C)(C)CN 343.1, O-H in O 496.4
  formed: C-O in CC(=O)OCC(C)(C)O 407.1, C-H in CN 387.8